**Calculated bond strengths of CC(CN)N(C)C (isolated molecules, 298.15 K, ±0.4 kcal/mol)**

| bond | radicals formed | bond dissociation enthalpy (kcal/mol) |
| --- | --- | --- |
| C-C | [CH3] + CN(C)[CH]CN | 81.7 |
| C-C | C[CH]N(C)C + [CH2]N | 74.4 |
| C-N | [CH2]C(C)N(C)C + [NH2] | 86.5 |
| C-N | C[CH]CN + C[N]C | 78.7 |
| C-N | C[N]C(C)CN + [CH3] | 76.9 |
| C-H | [CH2]C(CN)N(C)C + [H] | 101.7 |
| C-H | C[C](CN)N(C)C + [H] | 92.7 |
| C-H | CC([CH]N)N(C)C + [H] | 90.3 |
| N-H | CC(C[NH])N(C)C + [H] | 99.9 |
| C-H | [CH2]N(C)C(C)CN + [H] | 91.9 |